# Computed acidities (gas phase, 298.15 K, ±0.019 eV)

## CC=NCO

ion formed: atom | deprotonation enthalpy (eV)
- CC=NC[O-]: O | 15.905

## CC=NCS(C)(=O)=O

- CC=N[CH-]S(C)(=O)=O: C | 15.504
- [CH2-]S(=O)(=O)CN=CC: C | 15.877